Relaxed molecules: calculated positions (Å); atoms in the order of the SMILES, hydrogens last

# C#CC/C(=C\P(C)C)C1CC1

Bonds of each atom but hydrogen, with their lengths:
C1: C2 1.20, H12 1.06
C2: C1 1.20, C3 1.47
C3: C2 1.47, C4 1.51, H13 1.10, H14 1.09
C4: C3 1.51, C5 1.34, C9 1.49
C5: C4 1.34, P6 1.82, H15 1.08
P6: C5 1.82, C7 1.84, C8 1.85
C7: P6 1.84, H16 1.08, H17 1.10, H18 1.08
C8: P6 1.85, H19 1.09, H20 1.08, H21 1.09
C9: C4 1.49, C10 1.50, C11 1.51, H22 1.09
C10: C9 1.50, C11 1.50, H23 1.08, H24 1.08
C11: C9 1.51, C10 1.50, H25 1.08, H26 1.07

Double bond: C4=C5
Triple bond: C1#C2

Angles: C1–C2–C3 179°, C2–C3–C4 112°, C3–C4–C5 123°, C3–C4–C9 114°, C5–C4–C9 123°, C4–C5–P6 125°, C5–P6–C7 98°, C5–P6–C8 98°, C7–P6–C8 98°, C4–C9–C10 123°, C4–C9–C11 118°, C10–C9–C11 60°, C9–C10–C11 61°, C9–C11–C10 59°

{"atoms": ["C", "C", "C", "C", "C", "P", "C", "C", "C", "C", "C", "H", "H", "H", "H", "H", "H", "H", "H", "H", "H", "H", "H", "H", "H", "H"],
 "positions": [[-3.85, -1.05, 0.09], [-2.68, -1.28, -0.06], [-1.24, -1.53, -0.23], [-0.4, -0.45, 0.41], [0.41, 0.36, -0.29], [0.64, 0.31, -2.09], [0.24, 2.07, -2.46], [2.48, 0.44, -2.13], [-0.54, -0.38, 1.89], [0.48, 0.27, 2.77], [0.38, -1.23, 2.74], [-4.89, -0.86, 0.21], [-1.0, -2.49, 0.24], [-1.02, -1.61, -1.29], [0.96, 1.12, 0.25], [0.5, 2.29, -3.49], [0.79, 2.76, -1.81], [-0.82, 2.24, -2.32], [2.91, -0.51, -1.81], [2.84, 1.23, -1.48], [2.8, 0.64, -3.15], [-1.57, -0.34, 2.23], [0.12, 0.79, 3.64], [1.35, 0.71, 2.3], [-0.05, -1.73, 3.6], [1.16, -1.76, 2.23]]}

# C=C[C@@H](CC#N)C[C@H](C=C)CF

Bonds of each atom but hydrogen, with their lengths:
C1: C2 1.33, H13 1.08, H14 1.08
C2: C1 1.33, C3 1.50, H15 1.09
C3: C2 1.50, C4 1.54, C7 1.53, H16 1.10
C4: C3 1.54, C5 1.46, H17 1.09, H18 1.09
C5: C4 1.46, N6 1.16
N6: C5 1.16
C7: C3 1.53, C8 1.53, H19 1.09, H20 1.09
C8: C7 1.53, C9 1.50, C11 1.52, H21 1.09
C9: C8 1.50, C10 1.34, H22 1.08
C10: C9 1.34, H23 1.08, H24 1.08
C11: C8 1.52, F12 1.38, H25 1.09, H26 1.09
F12: C11 1.38

Double bonds: C1=C2, C9=C10
Triple bond: C5#N6

Angles: C1–C2–C3 124°, C2–C3–C4 111°, C2–C3–C7 110°, C4–C3–C7 112°, C3–C4–C5 111°, C4–C5–N6 178°, C3–C7–C8 115°, C7–C8–C9 111°, C7–C8–C11 108°, C9–C8–C11 111°, C8–C9–C10 125°, C8–C11–F12 110°

{"atoms": ["C", "C", "C", "C", "C", "N", "C", "C", "C", "C", "C", "F", "H", "H", "H", "H", "H", "H", "H", "H", "H", "H", "H", "H", "H", "H"],
 "positions": [[-2.67, 1.57, -1.67], [-2.12, 0.42, -1.28], [-1.07, 0.31, -0.22], [-1.57, -0.54, 0.96], [-1.75, -1.94, 0.57], [-1.87, -3.04, 0.23], [0.23, -0.24, -0.82], [1.37, -0.42, 0.18], [1.7, 0.87, 0.87], [1.72, 1.04, 2.2], [2.58, -0.95, -0.57], [3.61, -1.22, 0.31], [-2.38, 2.51, -1.22], [-3.42, 1.6, -2.44], [-2.43, -0.51, -1.75], [-0.88, 1.31, 0.19], [-2.53, -0.16, 1.31], [-0.87, -0.5, 1.79], [0.01, -1.2, -1.29], [0.54, 0.44, -1.61], [1.1, -1.17, 0.93], [1.94, 1.71, 0.23], [1.51, 0.21, 2.86], [1.98, 1.99, 2.64], [2.33, -1.88, -1.08], [2.94, -0.22, -1.3]]}

# CS(=O)(=O)C[C@](N)(C#N)Cc1ccccc1

Bonds of each atom but hydrogen, with their lengths:
C1: S2 1.77, H17 1.08, H18 1.09, H19 1.08
S2: C1 1.77, O3 1.44, O4 1.42, C5 1.78
O3: S2 1.44
O4: S2 1.42
C5: S2 1.78, C6 1.54, H20 1.09, H21 1.09
C6: C5 1.54, N7 1.45, C8 1.48, C10 1.54
N7: C6 1.45, H22 1.02, H23 1.01
C8: C6 1.48, N9 1.16
N9: C8 1.16
C10: C6 1.54, C11 1.50, H24 1.09, H25 1.10
C11: C10 1.50, C12 1.39, C16 1.39
C12: C11 1.39, C13 1.39, H26 1.08
C13: C12 1.39, C14 1.39, H27 1.09
C14: C13 1.39, C15 1.39, H28 1.09
C15: C14 1.39, C16 1.39, H29 1.08
C16: C11 1.39, C15 1.39, H30 1.08

Double bonds: S2=O3, S2=O4
Triple bond: C8#N9
Aromatic bonds: C11:C12, C11:C16, C12:C13, C13:C14, C14:C15, C15:C16

Angles: C1–S2–O3 108°, C1–S2–O4 108°, C1–S2–C5 105°, O3–S2–O4 120°, O3–S2–C5 109°, O4–S2–C5 106°, S2–C5–C6 118°, C5–C6–N7 109°, C5–C6–C8 110°, C5–C6–C10 109°, N7–C6–C8 112°, N7–C6–C10 107°, C8–C6–C10 109°, C6–C8–N9 178°, C6–C10–C11 116°, C10–C11–C12 120°, C10–C11–C16 121°, C12–C11–C16 119°, C11–C12–C13 120°, C12–C13–C14 120°, C13–C14–C15 120°, C14–C15–C16 120°, C11–C16–C15 120°

{"atoms": ["C", "S", "O", "O", "C", "C", "N", "C", "N", "C", "C", "C", "C", "C", "C", "C", "H", "H", "H", "H", "H", "H", "H", "H", "H", "H", "H", "H", "H", "H"],
 "positions": [[-1.51, -1.4, 2.56], [-1.89, 0.31, 2.32], [-3.26, 0.4, 1.88], [-1.47, 1.02, 3.48], [-0.83, 0.85, 0.99], [-1.31, 0.62, -0.45], [-2.47, 1.46, -0.7], [-1.6, -0.81, -0.67], [-1.84, -1.93, -0.88], [-0.2, 1.06, -1.43], [1.12, 0.36, -1.27], [2.15, 0.97, -0.56], [3.37, 0.32, -0.39], [3.57, -0.94, -0.93], [2.55, -1.55, -1.65], [1.33, -0.9, -1.83], [-0.47, -1.48, 2.85], [-2.16, -1.71, 3.38], [-1.73, -1.96, 1.66], [-0.75, 1.93, 1.15], [0.15, 0.4, 1.16], [-3.22, 1.22, -0.05], [-2.81, 1.32, -1.64], [-0.59, 0.91, -2.44], [-0.08, 2.14, -1.29], [2.0, 1.95, -0.14], [4.16, 0.81, 0.17], [4.52, -1.45, -0.8], [2.7, -2.53, -2.08], [0.55, -1.39, -2.39]]}

# COCC(=O)O/N=C\c1ccc([N+](=O)[O-])cc1

Bonds of each atom but hydrogen, with their lengths:
C1: O2 1.42, H18 1.09, H19 1.09, H20 1.09
O2: C1 1.42, C3 1.40
C3: O2 1.40, C4 1.52, H21 1.10, H22 1.09
C4: C3 1.52, O5 1.19, O6 1.38
O5: C4 1.19
O6: C4 1.38, N7 1.40
N7: O6 1.40, C8 1.28
C8: N7 1.28, C9 1.47, H23 1.09
C9: C8 1.47, C10 1.40, C17 1.40
C10: C9 1.40, C11 1.39, H24 1.08
C11: C10 1.39, C12 1.38, H25 1.08
C12: C11 1.38, N13 1.48, C16 1.39
N13: C12 1.48, O14 1.22, O15 1.22
O14: N13 1.22
O15: N13 1.22
C16: C12 1.39, C17 1.39, H26 1.08
C17: C9 1.40, C16 1.39, H27 1.08

Double bonds: C4=O5, N7=C8, N13=O14
Aromatic bonds: C9:C10, C9:C17, C10:C11, C11:C12, C12:C16, C16:C17

Angles: C1–O2–C3 113°, O2–C3–C4 112°, C3–C4–O5 125°, C3–C4–O6 117°, O5–C4–O6 117°, C4–O6–N7 113°, O6–N7–C8 112°, N7–C8–C9 133°, C8–C9–C10 115°, C8–C9–C17 126°, C10–C9–C17 119°, C9–C10–C11 121°, C10–C11–C12 118°, C11–C12–N13 119°, C11–C12–C16 123°, N13–C12–C16 119°, C12–N13–O14 117°, C12–N13–O15 117°, O14–N13–O15 126°, C12–C16–C17 119°, C9–C17–C16 120°

{"atoms": ["C", "O", "C", "C", "O", "O", "N", "C", "C", "C", "C", "C", "N", "O", "O", "C", "C", "H", "H", "H", "H", "H", "H", "H", "H", "H", "H"],
 "positions": [[4.85, -1.88, -1.4], [3.71, -2.63, -1.78], [2.54, -1.87, -1.78], [2.03, -1.63, -0.37], [2.55, -2.02, 0.63], [0.87, -0.9, -0.23], [0.32, -0.52, -1.46], [-0.74, 0.19, -1.32], [-1.48, 0.67, -0.15], [-2.52, 1.57, -0.43], [-3.3, 2.11, 0.58], [-3.03, 1.72, 1.88], [-3.86, 2.27, 2.97], [-3.62, 1.89, 4.1], [-4.73, 3.07, 2.66], [-2.02, 0.82, 2.2], [-1.24, 0.3, 1.18], [4.99, -1.03, -2.07], [5.7, -2.55, -1.48], [4.77, -1.53, -0.37], [2.67, -0.9, -2.28], [1.78, -2.42, -2.33], [-1.14, 0.48, -2.29], [-2.71, 1.85, -1.46], [-4.1, 2.8, 0.38], [-1.86, 0.54, 3.23], [-0.45, -0.4, 1.42]]}